# Conformers (calculated, gas phase, atoms numbered as in the SMILES, hydrogens last, from a machine-learned potential, ±0.1 kcal/mol)

## O/N=C/[C@@]1(NCc2cccc3ccccc23)CCSC1

conformer	shape	energy above the lowest (kcal/mol)
1	H21-O1-N2-C3 -180°; N2-C3-C4-N5 120°; C3-C4-N5-C6 -75°; C4-N5-C6-C7 174°; N5-C6-C7-C8 107°	0.00
2	H21-O1-N2-C3 -179°; N2-C3-C4-N5 122°; C3-C4-N5-C6 -71°; C4-N5-C6-C7 -177°; N5-C6-C7-C8 110°	0.69
3	H21-O1-N2-C3 -179°; N2-C3-C4-N5 130°; C3-C4-N5-C6 -51°; C4-N5-C6-C7 -64°; N5-C6-C7-C8 110°	1.00
4	H21-O1-N2-C3 179°; N2-C3-C4-N5 -85°; C3-C4-N5-C6 -58°; C4-N5-C6-C7 171°; N5-C6-C7-C8 -111°	1.20
5	H21-O1-N2-C3 179°; N2-C3-C4-N5 145°; C3-C4-N5-C6 77°; C4-N5-C6-C7 180°; N5-C6-C7-C8 -110°	1.70

## O/N=C\[C@@]1(NCc2cccc3ccccc23)CCSC1

conformer	shape	energy above the lowest (kcal/mol)
1	H21-O1-N2-C3 179°; N2-C3-C4-N5 56°; C3-C4-N5-C6 35°; C4-N5-C6-C7 66°; N5-C6-C7-C8 -115°	0.00
2	H21-O1-N2-C3 -180°; N2-C3-C4-N5 -52°; C3-C4-N5-C6 -53°; C4-N5-C6-C7 178°; N5-C6-C7-C8 -113°; hydrogen bond N5-H···O1 2.25 Å	0.05
3	H21-O1-N2-C3 177°; N2-C3-C4-N5 -57°; C3-C4-N5-C6 -64°; C4-N5-C6-C7 165°; N5-C6-C7-C8 93°; hydrogen bond N5-H···O1 2.23 Å	0.43
4	H21-O1-N2-C3 176°; N2-C3-C4-N5 -57°; C3-C4-N5-C6 -68°; C4-N5-C6-C7 165°; N5-C6-C7-C8 95°; hydrogen bond N5-H···O1 2.20 Å	1.30

## O/N=C/[C@@]1(NO)c2oncc2[C@@H]1C#Cc1ccnnc1

conformer	shape	energy above the lowest (kcal/mol)
1	H21-O1-N2-C3 179°; N2-C3-C4-N5 136°; C3-C4-N5-O6 -64°; C4-N5-O6-H24 124°	0.00
2	H21-O1-N2-C3 178°; N2-C3-C4-N5 -1°; C3-C4-N5-O6 -65°; C4-N5-O6-H24 95°	0.38
3	H21-O1-N2-C3 -180°; N2-C3-C4-N5 -15°; C3-C4-N5-O6 157°; C4-N5-O6-H24 111°	0.50

## O/N=C\[C@@]1(NO)c2oncc2[C@@H]1C#Cc1ccnnc1

conformer	shape	energy above the lowest (kcal/mol)
1	H21-O1-N2-C3 179°; N2-C3-C4-N5 71°; C3-C4-N5-O6 174°; C4-N5-O6-H24 -116°	0.00
2	H21-O1-N2-C3 179°; N2-C3-C4-N5 72°; C3-C4-N5-O6 174°; C4-N5-O6-H24 -117°	0.06
3	H21-O1-N2-C3 -180°; N2-C3-C4-N5 68°; C3-C4-N5-O6 53°; C4-N5-O6-H24 121°	0.81
4	H21-O1-N2-C3 -179°; N2-C3-C4-N5 68°; C3-C4-N5-O6 53°; C4-N5-O6-H24 121°	0.84
5	H21-O1-N2-C3 177°; N2-C3-C4-N5 -174°; C3-C4-N5-O6 -63°; C4-N5-O6-H24 130°	0.98

## O/N=C\[C@@]1(NO)c2oncc2[C@H]1C#Cc1ccnnc1

conformer	shape	energy above the lowest (kcal/mol)
1	H21-O1-N2-C3 177°; N2-C3-C4-N5 63°; C3-C4-N5-O6 -172°; C4-N5-O6-H24 -118°; hydrogen bond N5-H···O1 2.13 Å	0.00
2	H21-O1-N2-C3 -176°; N2-C3-C4-N5 -74°; C3-C4-N5-O6 170°; C4-N5-O6-H24 131°; hydrogen bond N5-H···O1 2.30 Å	0.28
3	H21-O1-N2-C3 178°; N2-C3-C4-N5 62°; C3-C4-N5-O6 -172°; C4-N5-O6-H24 -118°; hydrogen bond N5-H···O1 2.12 Å	0.43
4	H21-O1-N2-C3 178°; N2-C3-C4-N5 60°; C3-C4-N5-O6 60°; C4-N5-O6-H24 118°; hydrogen bond N5-H···O1 2.15 Å	1.21
5	H21-O1-N2-C3 179°; N2-C3-C4-N5 60°; C3-C4-N5-O6 60°; C4-N5-O6-H24 118°; hydrogen bond N5-H···O1 2.15 Å	1.23

## O/N=C/[C@@]1(O)C[C@@H](C#C[C@H]2CCSCc3ocnc3C2)CO1

conformer	shape	energy above the lowest (kcal/mol)
1	H23-O1-N2-C3 179°; N2-C3-C4-O5 6°; C3-C4-O5-H25 -29°	0.00
2	H23-O1-N2-C3 179°; N2-C3-C4-O5 6°; C3-C4-O5-H25 -29°	0.01
3	H23-O1-N2-C3 179°; N2-C3-C4-O5 7°; C3-C4-O5-H25 -31°	0.76
4	H23-O1-N2-C3 179°; N2-C3-C4-O5 6°; C3-C4-O5-H25 -28°	1.00
5	H23-O1-N2-C3 -180°; N2-C3-C4-O5 -116°; C3-C4-O5-H25 -72°	1.77